Calculated geometry (isolated molecules, Å, at the energy minimum)

22
C8H10N2O2
H -3.122 -0.606 1.899
H 1.499 -0.258 1.543
C -0.711 -0.459 2.647
O 2.088 0.875 -3.941
H -1.735 0.021 -1.295
O 3.714 0.736 -2.517
N 2.527 0.686 -2.814
C -2.568 -0.306 1.015
C -0.257 -0.183 0.276
N -1.154 -0.487 1.269
H -0.110 0.506 -3.064
H -2.896 -0.935 0.189
C 1.575 0.383 -1.757
H 0.085 -1.182 2.812
H -2.820 0.734 0.781
H 3.089 0.230 -0.258
C 2.032 0.171 -0.464
C -0.687 0.052 -1.047
C 0.221 0.327 -2.053
C 1.126 -0.104 0.543
H -1.544 -0.733 3.286
H -0.350 0.530 2.949

Structure: CN(C)c1ccc([N+](=O)[O-])cc1

24
C10H10O4
O -0.716 2.621 -2.400
C -0.334 0.643 -1.184
C -0.257 -0.748 -1.146
H -0.323 3.043 -4.393
H -0.144 2.469 -0.073
C 0.327 -0.644 1.185
H 2.051 -2.958 3.959
C -0.081 1.392 -0.035
H -0.458 -1.304 -2.050
H 1.063 -4.336 3.395
C 1.068 -3.277 3.623
C 0.250 0.747 1.147
O -0.931 0.674 -3.493
C -1.055 3.278 -3.626
C 0.072 -1.393 0.036
H -2.039 2.963 -3.963
O 0.917 -0.674 3.496
C -0.691 1.283 -2.480
H -1.047 4.337 -3.397
H 0.452 1.303 2.051
O 0.725 -2.621 2.398
C 0.686 -1.283 2.481
H 0.336 -3.044 4.392
H 0.131 -2.470 0.075

Structure: COC(=O)c1ccc(C(=O)OC)cc1

30
C12H16O2
C 0.678 0.525 0.665
C -1.341 -1.183 -0.166
H -0.295 2.839 -1.805
C 0.400 0.426 -0.698
H -0.869 -0.548 -2.141
O -1.466 -1.686 3.425
H -0.614 1.566 -2.983
C -2.209 -2.447 4.381
C -0.036 -0.213 1.604
C 1.806 0.259 -2.752
C -1.842 -1.882 2.150
C 1.157 1.223 -1.753
H 1.848 2.822 -0.444
H -2.086 -3.511 4.196
H 0.194 -0.122 2.654
H -2.131 -1.853 -0.476
H -3.265 -2.197 4.325
H 2.339 0.823 -3.519
C 0.174 2.137 -2.495
H 1.065 -0.367 -3.247
O -2.729 -2.638 1.835
H 2.519 -0.395 -2.249
C 2.254 2.092 -1.144
H -1.800 -2.175 5.347
H 2.762 2.639 -1.938
H 2.999 1.489 -0.624
C -0.625 -0.445 -1.092
H 0.702 2.707 -3.261
H 1.458 1.184 1.014
C -1.049 -1.072 1.193

Structure: COC(=O)c1ccc(C(C)(C)C)cc1

23
C10H10O3
H -4.043 -0.956 3.228
C -2.421 -0.095 0.597
C -4.028 -0.593 2.207
C -0.610 0.400 -1.004
H -0.275 -0.775 2.159
H -1.388 0.694 -1.693
C 1.349 -0.368 0.817
H 0.999 0.813 -2.347
H 4.659 0.562 -2.247
H 2.128 -0.660 1.506
C 3.175 0.128 -0.795
O -2.644 -0.528 1.845
C 1.718 0.079 -0.453
C -0.970 -0.047 0.264
C 0.013 -0.432 1.177
H -4.481 0.392 2.140
C 0.730 0.463 -1.361
H 3.232 1.619 -2.338
H -4.558 -1.275 1.547
O -3.301 0.219 -0.166
O 4.008 -0.207 0.022
H 3.131 -0.032 -2.936
C 3.577 0.599 -2.169

Structure: COC(=O)c1ccc(C(C)=O)cc1